## Calculated reaction energies (isolated molecules, 298.15 K, from a machine-learned potential, ±3 kJ/mol)

reaction	type	heat of reaction (kJ/mol)	Gibbs energy of reaction (kJ/mol)	log10 K
C1CCC2OCC2NC1 + ClCl (chlorine) → ClC1CCC2OCC2NC1 + Cl (hydrogen chloride)	chlorination of a saturated carbon	-133	-131	23.0
C1CCC2OCC2NC1 + ClCl (chlorine) → ClC12COC1CCCCN2 + Cl (hydrogen chloride)	chlorination of a saturated carbon	-150	-147	25.8
C1CCC2OCCC2C1 + ClCl (chlorine) → ClC1CCC2OCCC2C1 + Cl (hydrogen chloride)	chlorination of a saturated carbon	-136	-133	23.4
C1CCC2OCCC2C1 + ClCl (chlorine) → ClC1CCCC2CCOC12 + Cl (hydrogen chloride)	chlorination of a saturated carbon	-125	-123	21.5
C1CCC2OCOC2C1 + ClCl (chlorine) → ClC1CCCC2OCOC12 + Cl (hydrogen chloride)	chlorination of a saturated carbon	-128	-124	21.7
C1CCC2OCOC2C1 + ClCl (chlorine) → ClC12CCCCC1OCO2 + Cl (hydrogen chloride)	chlorination of a saturated carbon	-147	-143	25.0
C1CCC2SCC2C1 + ClCl (chlorine) → ClC12CCCCC1SC2 + Cl (hydrogen chloride)	chlorination of a saturated carbon	-147	-144	25.2
C1CCC2SCC2C1 + OO (hydrogen peroxide) → O=S1CC2CCCCC21 + O (water)	oxidation of the sulfur atom with hydrogen peroxide	-228	-222	38.9
C1CCC2SCC2C1 + ClCl (chlorine) → ClC1SC2CCCCC12 + Cl (hydrogen chloride)	chlorination of a saturated carbon	-126	-125	21.8
C1CCC2SCC2NC1 + OO (hydrogen peroxide) → O=S1CC2NCCCCC21 + O (water)	oxidation of the sulfur atom with hydrogen peroxide	-216	-210	36.8
C1CCC2SCC2NC1 + ClCl (chlorine) → ClC1SC2CCCCNC12 + Cl (hydrogen chloride)	chlorination of a saturated carbon	-126	-123	21.6
C1CCC2SCC2NC1 + ClCl (chlorine) → ClC12CCCCNC1CS2 + Cl (hydrogen chloride)	chlorination of a saturated carbon	-132	-129	22.6
C1CCC2SCCC2C1 + ClCl (chlorine) → ClC1CCC2SCCC2C1 + Cl (hydrogen chloride)	chlorination of a saturated carbon	-135	-131	23.0
C1CCC2SCCC2C1 + ClCl (chlorine) → ClC1CCCC2SCCC12 + Cl (hydrogen chloride)	chlorination of a saturated carbon	-135	-132	23.1
C1CCC2SCCC2C1 + OO (hydrogen peroxide) → O=S1CCC2CCCCC21 + O (water)	oxidation of the sulfur atom with hydrogen peroxide	-219	-214	37.5